Computed reaction thermochemistry (gas phase, 298.15 K, ±0.7 kcal/mol)

reaction	reaction enthalpy (kcal/mol)	ΔG (kcal/mol)
CP(C)C1CC1NS(=O)(=O)C12CCCC1CCC2 + ClCl → CP(C)C1C(Cl)C1NS(=O)(=O)C12CCCC1CCC2 + Cl	-27.1	-26.4
CP(C)C1CC2SCNC21 + [H][H] → CP(C)CCC1CNCS1	-28.1	-20.8
CP(C)C1CCC(F)(S)C1 + ClCl → CP(C)C1CCC(F)(S)C1Cl + Cl	-29.1	-27.8